Geometry (computed, gas phase, Å, at the energy minimum)

21
C10H10O
H -4.120 -1.179 0.269
H 2.501 2.137 0.170
C 1.101 0.051 0.176
C -3.068 -0.935 0.249
O 2.945 2.236 -0.682
H -0.201 -1.529 1.955
C -1.198 0.171 -0.795
C -2.216 -1.430 1.233
H -0.802 0.797 -1.583
C 2.549 1.219 -1.480
H -3.208 0.250 -1.536
H 1.293 0.170 2.281
C -0.863 -1.120 1.205
H -2.605 -2.066 2.016
H 2.854 0.398 1.317
C 1.786 0.229 1.321
H 1.459 -0.483 -1.927
C -0.338 -0.305 0.197
C 1.727 0.214 -1.146
H 2.958 1.311 -2.475
C -2.554 -0.136 -0.766
SMILES: C=C(/C=C\O)c1ccccc1

19
C7H8F2O2
C -1.237 1.187 -2.730
O -0.454 0.831 -0.549
H -0.224 1.051 -3.104
F -0.604 -1.982 -0.098
H 1.739 -1.109 3.327
H -0.773 2.079 1.076
H 1.017 -1.053 -0.769
C -0.340 1.136 0.787
F 1.402 -2.828 0.024
H -1.732 0.218 -2.753
C 0.274 0.315 1.643
O -1.723 2.670 -0.894
C 0.709 -1.663 0.076
C 0.894 -0.985 1.406
C -1.195 1.684 -1.321
H -1.774 1.897 -3.347
C 1.613 -1.583 2.364
H 0.326 0.676 2.662
H 2.080 -2.540 2.201
SMILES: C=C(/C=C\OC(C)=O)C(F)F

24
C8H13O2P
H 0.858 -4.108 2.902
H -1.191 2.988 -2.354
O 1.663 -1.147 2.808
C 1.361 -2.158 2.237
H -1.864 -0.787 -2.761
H -2.220 1.022 -2.749
C -0.470 -0.926 -0.542
O 0.593 -2.188 1.112
C -1.062 0.279 -1.124
H 1.118 2.168 -1.551
C 0.875 2.206 -0.488
H -0.513 -1.834 -1.133
C 1.751 -3.547 2.632
H 0.205 -0.155 1.350
H 2.432 -3.505 3.474
H -1.452 4.047 -0.955
H 2.217 -4.054 1.790
C 0.103 -0.980 0.661
H 1.094 3.202 -0.104
H -2.710 2.911 -1.429
C -1.750 0.174 -2.274
C -1.633 3.051 -1.359
P -0.905 1.846 -0.188
H 1.500 1.494 0.047
SMILES: C=C(/C=C/OC(C)=O)P(C)C

18
C6H7NO4
C -0.957 -2.218 -2.158
C -0.816 -0.730 -2.150
H -0.426 1.642 -1.618
O -0.363 -0.310 -0.921
H -0.004 -2.677 -1.905
C 0.274 1.557 0.386
O 1.387 1.170 3.771
H 0.896 -0.846 2.814
H -1.283 -2.542 -3.139
H 0.387 2.628 0.416
C 0.589 -0.479 1.849
C 0.631 0.832 1.594
C -0.179 1.040 -0.759
N 1.119 1.699 2.705
H 0.251 -1.162 1.090
O 1.224 2.896 2.481
H -1.682 -2.518 -1.404
O -1.051 0.017 -3.053
SMILES: C=C(/C=C\OC(C)=O)[N+](=O)[O-]

20
C7H9F3O
F -1.572 0.463 -3.460
H 0.984 -1.863 1.578
H 1.672 0.512 -0.234
H 2.701 -0.893 0.026
C -1.185 0.635 0.581
C -1.212 0.784 -0.744
H 2.341 0.199 1.366
C -0.408 -0.280 1.417
F 0.403 -0.395 -3.536
C -0.375 0.434 -2.870
H -0.146 -0.987 3.391
C -0.687 -0.325 2.730
O -0.444 0.004 -1.596
H -1.464 0.290 3.163
H -1.870 1.288 1.108
H 0.352 -1.646 -0.044
C 1.928 -0.273 0.476
C 0.704 -1.113 0.838
F 0.132 1.664 -2.960
H -1.853 1.502 -1.232
SMILES: C=C(/C=C\OC(F)(F)F)CC